Computed tautomers (gas phase, 298.15 K, machine-learned potential, ±0.4 kcal/mol):

tautomer A: tautomer B | ΔH (A to B) (kcal/mol) | ΔG (A to B) (kcal/mol) | B at equilibrium (%)
- CSC=C(O)OCC#N: CSCC(=O)OCC#N | -25.2 | -25.1 | >99
- O=C(C=CO)OO: O=CCC(=O)OO | 3.3 | 1.9 | 4
- O=CC=C(O)OO: O=CCC(=O)OO | -8.8 | -9.9 | >99
- CCCN=C(O)COC: CCCNC(=O)COC | -14.8 | -15.4 | >99
- CCCNC(O)=COC: CCCNC(=O)COC | -25.7 | -25.7 | >99
- N=CC=CO: N=CCC=O | 4.9 | 3.3 | <1
- NC=CC=O: N=CCC=O | 10.8 | 9.8 | <1
- OCC=C(O)OCCl: O=C(CCO)OCCl | -24.1 | -24.6 | >99
- OCC(O)=S: O=C(S)CO | -3.4 | -3.7 | >99
- O=CC(O)S: O=C(S)CO | -8.2 | -8.6 | >99
- OC=C(O)S: O=C(S)CO | -15.7 | -16.1 | >99
- O=C(O)CC(O)=NCF: O=C(O)CC(=O)NCF | -13.7 | -14.2 | >99
- O=C(O)C=C(O)NCF: O=C(O)CC(=O)NCF | -6.3 | -7.3 | >99
- O=C(C=C(O)O)NCF: O=C(O)CC(=O)NCF | -9.0 | -10.1 | >99
- OC(O)=CC(O)=NCF: O=C(O)CC(=O)NCF | -22.4 | -23.8 | >99
- NCN=C(O)OCS: NCNC(=O)OCS | -17.3 | -18.4 | >99
- C=Cc1c[nH]nn1: C=Cc1cn[nH]n1 | -3.5 | -3.6 | >99
- C=Cc1cnn[nH]1: C=Cc1cn[nH]n1 | -4.0 | -3.8 | >99
- CC=C1C=NN=N1: C=Cc1cn[nH]n1 | -20.7 | -20.5 | >99
- C=COCCC=O: C=COCC=CO | 7.3 | 7.8 | <1
- N#CC(N)C(O)=NCS: N#CC(N)C(=O)NCS | -14.5 | -14.8 | >99
- N#CC(=N)C(O)NCS: N#CC(N)C(=O)NCS | -22.6 | -22.7 | >99
- N#CC(N)=C(O)NCS: N#CC(N)C(=O)NCS | -10.7 | -10.9 | >99
- C=C(O)CC1NC1C: CC(=O)CC1NC1C | -9.6 | -10.7 | >99
- CC(O)=CC1NC1C: CC(=O)CC1NC1C | -8.7 | -9.2 | >99